# Conformers, computed (gas phase, atoms numbered as in the SMILES, hydrogens last, from a machine-learned potential, ±0.1 kcal/mol)

## CC(=O)CCCS(C)(=O)=O

{"conformer": "1", "shape": "C1-C2-C4-C5 -159°; C2-C4-C5-C6 92°; C4-C5-C6-S7 -59°; C5-C6-S7-C8 -61°", "relative_energy_kcal_per_mol": 0.00}
{"conformer": "2", "shape": "C1-C2-C4-C5 160°; C2-C4-C5-C6 -55°; C4-C5-C6-S7 -56°; C5-C6-S7-C8 -171°", "relative_energy_kcal_per_mol": 0.20}
{"conformer": "3", "shape": "C1-C2-C4-C5 158°; C2-C4-C5-C6 -56°; C4-C5-C6-S7 -55°; C5-C6-S7-C8 -56°", "relative_energy_kcal_per_mol": 1.53}
{"conformer": "4", "shape": "C1-C2-C4-C5 174°; C2-C4-C5-C6 -70°; C4-C5-C6-S7 178°; C5-C6-S7-C8 -71°", "relative_energy_kcal_per_mol": 1.53}

## CC(=O)CCCc1ccc(N)cc1

{"conformer": "1", "shape": "C1-C2-C4-C5 -165°; C2-C4-C5-C6 63°; C4-C5-C6-C7 52°; C5-C6-C7-C8 73°; C9-C10-N11-H25 28°", "relative_energy_kcal_per_mol": 0.00}
{"conformer": "2", "shape": "C1-C2-C4-C5 163°; C2-C4-C5-C6 -62°; C4-C5-C6-C7 -50°; C5-C6-C7-C8 107°; C9-C10-N11-H25 27°", "relative_energy_kcal_per_mol": 0.01}
{"conformer": "3", "shape": "C1-C2-C4-C5 -137°; C2-C4-C5-C6 90°; C4-C5-C6-C7 -50°; C5-C6-C7-C8 118°; C9-C10-N11-H25 157°", "relative_energy_kcal_per_mol": 0.50}
{"conformer": "4", "shape": "C1-C2-C4-C5 178°; C2-C4-C5-C6 180°; C4-C5-C6-C7 61°; C5-C6-C7-C8 69°; C9-C10-N11-H25 156°", "relative_energy_kcal_per_mol": 0.74}
{"conformer": "5", "shape": "C1-C2-C4-C5 169°; C2-C4-C5-C6 -71°; C4-C5-C6-C7 176°; C5-C6-C7-C8 97°; C9-C10-N11-H25 27°", "relative_energy_kcal_per_mol": 0.86}

## CC(=O)CCCc1ccccc1

{"conformer": "1", "shape": "C1-C2-C4-C5 167°; C2-C4-C5-C6 -64°; C4-C5-C6-C7 -53°; C5-C6-C7-C8 -73°", "relative_energy_kcal_per_mol": 0.00}
{"conformer": "2", "shape": "C1-C2-C4-C5 170°; C2-C4-C5-C6 -71°; C4-C5-C6-C7 176°; C5-C6-C7-C8 97°", "relative_energy_kcal_per_mol": 0.68}
{"conformer": "3", "shape": "C1-C2-C4-C5 178°; C2-C4-C5-C6 -180°; C4-C5-C6-C7 61°; C5-C6-C7-C8 69°", "relative_energy_kcal_per_mol": 0.74}
{"conformer": "4", "shape": "C1-C2-C4-C5 172°; C2-C4-C5-C6 178°; C4-C5-C6-C7 -62°; C5-C6-C7-C8 -69°", "relative_energy_kcal_per_mol": 0.76}

## CC(=O)CCF

{"conformer": "1", "shape": "C1-C2-C4-C5 180°; C2-C4-C5-F6 -180°", "relative_energy_kcal_per_mol": 0.00}
{"conformer": "2", "shape": "C1-C2-C4-C5 116°; C2-C4-C5-F6 -65°", "relative_energy_kcal_per_mol": 0.34}

## CC(=O)CCO

{"conformer": "1", "shape": "C1-C2-C4-C5 175°; C2-C4-C5-O6 64°; C4-C5-O6-H14 -66°; hydrogen bond O6-H···O3 2.15 Å", "relative_energy_kcal_per_mol": 0.00}
{"conformer": "2", "shape": "C1-C2-C4-C5 -180°; C2-C4-C5-O6 179°; C4-C5-O6-H14 179°", "relative_energy_kcal_per_mol": 2.61}
{"conformer": "3", "shape": "C1-C2-C4-C5 48°; C2-C4-C5-O6 52°; C4-C5-O6-H14 60°", "relative_energy_kcal_per_mol": 3.10}
{"conformer": "4", "shape": "C1-C2-C4-C5 176°; C2-C4-C5-O6 -176°; C4-C5-O6-H14 -72°", "relative_energy_kcal_per_mol": 3.38}
{"conformer": "5", "shape": "C1-C2-C4-C5 94°; C2-C4-C5-O6 -178°; C4-C5-O6-H14 -68°", "relative_energy_kcal_per_mol": 4.07}

## CC(=O)CCOC(C)=O

{"conformer": "1", "shape": "C1-C2-C4-C5 176°; C2-C4-C5-O6 175°; C4-C5-O6-C7 79°; C5-O6-C7-C8 179°", "relative_energy_kcal_per_mol": 0.00}
{"conformer": "2", "shape": "C1-C2-C4-C5 -160°; C2-C4-C5-O6 69°; C4-C5-O6-C7 80°; C5-O6-C7-C8 -180°", "relative_energy_kcal_per_mol": 0.27}
{"conformer": "3", "shape": "C1-C2-C4-C5 163°; C2-C4-C5-O6 -69°; C4-C5-O6-C7 176°; C5-O6-C7-C8 -177°", "relative_energy_kcal_per_mol": 0.31}
{"conformer": "4", "shape": "C1-C2-C4-C5 -180°; C2-C4-C5-O6 180°; C4-C5-O6-C7 -180°; C5-O6-C7-C8 -180°", "relative_energy_kcal_per_mol": 0.71}
{"conformer": "5", "shape": "C1-C2-C4-C5 96°; C2-C4-C5-O6 -176°; C4-C5-O6-C7 81°; C5-O6-C7-C8 -180°", "relative_energy_kcal_per_mol": 1.10}